A distorted molecule, computed positions (Å) and forces (eV/Å, ±0.009). Atoms in the order of the SMILES, hydrogens last

O=C(O)[C@H](CCl)Cc1ccco1:

Energy above the relaxed shape: 1.824 eV

{"atoms": ["O", "C", "O", "C", "C", "Cl", "C", "C", "C", "C", "C", "O", "H", "H", "H", "H", "H", "H", "H", "H", "H"],
 "positions": [[2.661, -1.832, -0.896], [2.368, -0.773, -0.949], [3.293, 0.304, -1.277], [1.138, 0.017, -0.663], [1.284, 1.119, 0.384], [1.91, 0.591, 1.853], [0.139, -1.111, -0.15], [-1.177, -0.52, 0.19], [-1.985, -0.384, 1.298], [-3.141, 0.294, 0.942], [-3.059, 0.639, -0.34], [-1.888, 0.069, -0.913], [4.213, -0.116, -1.525], [0.578, 0.397, -1.492], [0.351, 1.571, 0.631], [1.943, 1.894, -0.008], [-0.027, -1.837, -0.928], [0.552, -1.502, 0.778], [-1.575, -0.64, 2.335], [-3.938, 0.661, 1.581], [-3.607, 1.033, -1.101]],
 "forces": [[1.995, -9.692, 0.446], [0.138, 12.446, -1.293], [2.306, -2.431, -0.774], [-2.862, -2.427, 1.864], [0.227, 0.869, -2.369], [1.182, -1.032, 2.294], [-0.31, 1.709, 0.859], [-2.283, 0.906, -1.118], [3.58, -1.359, 1.681], [-1.881, 1.591, 0.887], [3.088, -2.344, -0.959], [0.213, 0.013, 2.281], [-2.641, 1.057, 0.784], [0.563, 0.514, -0.986], [-0.87, 0.147, -0.329], [-0.077, -0.1, 0.021], [0.356, -0.498, -0.085], [-0.02, -0.553, -0.271], [-1.093, 0.269, -1.684], [0.216, -0.358, 0.028], [-1.83, 1.274, -1.281]]}

Bond to hydrogen, length, relaxed length, force on H away from its neighbour:
O3–H13 1.041 0.965 -2.946
C4–H14 1.070 1.094 0.652
C5–H15 1.066 1.086 0.748
C5–H16 1.090 1.085 -0.125
C7–H17 1.077 1.090 0.342
C7–H18 1.088 1.088 -0.040
C9–H19 1.144 1.077 -1.978
C10–H20 1.085 1.076 -0.263
C11–H21 1.017 1.074 2.438